# Bonds broken and formed (computed, isolated molecules, 298.15 K, bond dissociation enthalpies in kJ/mol, ±2 kJ/mol)

SC1CCCC(Cl)O1 + N (ammonia) → NCl + SC1CCCCO1
Broken: Cl-C in SC1CCCC(Cl)O1 355.0, N-H in N (ammonia) 448.6
Formed: Cl-N in NCl 256.4, C-H in SC1CCCCO1 405.5
ΔH = 803.6 - 661.9 = 141.7 kJ/mol